## Computed enthalpies of homolysis (isolated molecules, 298.15 K, some bonds left out, from a machine-learned potential, ±0.5 kcal/mol)

### CC(=O)C(=O)Cc1ccc(C(F)(F)F)cc1

bond	radicals formed	enthalpy of homolysis (kcal/mol)
C-C	methyl radical ([CH3]) + O=[C]C(=O)Cc1ccc(C(F)(F)F)cc1	85.2
C-C	acetyl radical (C[C]=O) + O=[C]Cc1ccc(C(F)(F)F)cc1	74.4
C-C	CC(=O)[C]=O + [CH2]c1ccc(C(F)(F)F)cc1	71.6
C-C	[CH2]C(=O)C(C)=O + FC(F)(F)c1cc[c]cc1	95.9
C-C	CC(=O)C(=O)Cc1cc[c]cc1 + F[C](F)F	110.6
C-F	CC(=O)C(=O)Cc1ccc([C](F)F)cc1 + fluorine atom ([F])	119.0
C-H	[CH2]C(=O)C(=O)Cc1ccc(C(F)(F)F)cc1 + hydrogen atom ([H])	95.2
C-H	CC(=O)C(=O)[CH]c1ccc(C(F)(F)F)cc1 + hydrogen atom ([H])	83.1
C-H	CC(=O)C(=O)Cc1[c]cc(C(F)(F)F)cc1 + hydrogen atom ([H])	113.7
C-H	CC(=O)C(=O)Cc1c[c]c(C(F)(F)F)cc1 + hydrogen atom ([H])	114.2

### C=Cc1cccc2ccc(C)cc12

bond	radicals formed	enthalpy of homolysis (kcal/mol)
C-C	vinyl radical ([CH]=C) + Cc1ccc2ccc[c]c2c1	114.8
C-C	C=Cc1cccc2cc[c]cc12 + methyl radical ([CH3])	103.5
C-H	[CH]=Cc1cccc2ccc(C)cc12 + hydrogen atom ([H])	111.5
C-H	C=[C]c1cccc2ccc(C)cc12 + hydrogen atom ([H])	99.1
C-H	C=Cc1[c]ccc2ccc(C)cc12 + hydrogen atom ([H])	112.6
C-H	C=Cc1c[c]cc2ccc(C)cc12 + hydrogen atom ([H])	112.7
C-H	C=Cc1cc[c]c2ccc(C)cc12 + hydrogen atom ([H])	113.2
C-H	C=Cc1cccc2[c]cc(C)cc12 + hydrogen atom ([H])	112.8
C-H	C=Cc1cccc2c[c]c(C)cc12 + hydrogen atom ([H])	112.6
C-H	[CH2]c1ccc2cccc(C=C)c2c1 + hydrogen atom ([H])	88.7
C-H	C=Cc1cccc2ccc(C)[c]c12 + hydrogen atom ([H])	111.7

### COC(=O)CC(=O)N(C)CN(C)C

bond	radicals formed	enthalpy of homolysis (kcal/mol)
C-O	methyl radical ([CH3]) + CN(C)CN(C)C(=O)CC([O])=O	87.4
C-O	methoxy radical (C[O]) + CN(C)CN(C)C(=O)C[C]=O	100.5
C-C	CO[C]=O + [CH2]C(=O)N(C)CN(C)C	89.4
C-C	[CH2]C(=O)OC + CN(C)CN(C)[C]=O	80.2
C-N	COC(=O)C[C]=O + C[N]CN(C)C	92.6
C-N	COC(=O)CC(=O)[N]CN(C)C + methyl radical ([CH3])	88.1
C-N	C[N]C(=O)CC(=O)OC + [CH2]N(C)C	85.3
C-N	[CH2]N(C)C(=O)CC(=O)OC + C[N]C	75.5
C-N	C[N]CN(C)C(=O)CC(=O)OC + methyl radical ([CH3])	80.0
C-H	[CH2]OC(=O)CC(=O)N(C)CN(C)C + hydrogen atom ([H])	99.2
C-H	COC(=O)[CH]C(=O)N(C)CN(C)C + hydrogen atom ([H])	95.1
C-H	[CH2]N(CN(C)C)C(=O)CC(=O)OC + hydrogen atom ([H])	93.3
C-H	COC(=O)CC(=O)N(C)[CH]N(C)C + hydrogen atom ([H])	91.1
C-H	[CH2]N(C)CN(C)C(=O)CC(=O)OC + hydrogen atom ([H])	93.7

### CCc1cccc(S(C)(=O)=O)n1

bond	radicals formed	enthalpy of homolysis (kcal/mol)
C-C	methyl radical ([CH3]) + [CH2]c1cccc(S(C)(=O)=O)n1	79.5
C-C	ethyl radical ([CH2]C) + CS(=O)(=O)c1ccc[c]n1	100.8
C-S	CCc1ccc[c]n1 + C[S](=O)=O	76.7
C-S	CCc1cccc([S](=O)=O)n1 + methyl radical ([CH3])	72.8
C-H	[CH2]Cc1cccc(S(C)(=O)=O)n1 + hydrogen atom ([H])	102.0
C-H	C[CH]c1cccc(S(C)(=O)=O)n1 + hydrogen atom ([H])	87.7
C-H	CCc1[c]ccc(S(C)(=O)=O)n1 + hydrogen atom ([H])	113.4
C-H	CCc1c[c]cc(S(C)(=O)=O)n1 + hydrogen atom ([H])	112.3
C-H	CCc1cc[c]c(S(C)(=O)=O)n1 + hydrogen atom ([H])	116.2
C-H	[CH2]S(=O)(=O)c1cccc(CC)n1 + hydrogen atom ([H])	104.8

### N#CC1CC(=O)N(C(=O)O)C1

bond	radicals formed	enthalpy of homolysis (kcal/mol)
C-C	[C]#N + O=C(O)N1C[CH]CC1=O	114.4
C-N	N#CC1C[N]C(=O)C1 + O=[C]O	105.5
C-O	N#CC1CC(=O)N([C]=O)C1 + hydroxyl radical ([OH])	113.7
C-H	N#C[C]1CC(=O)N(C(=O)O)C1 + hydrogen atom ([H])	89.9
C-H	N#CC1[CH]C(=O)N(C(=O)O)C1 + hydrogen atom ([H])	96.8
O-H	N#CC1CC(=O)N(C([O])=O)C1 + hydrogen atom ([H])	115.5
C-H	N#CC1[CH]N(C(=O)O)C(=O)C1 + hydrogen atom ([H])	97.0

### CC(=O)c1ccc(O)o1

bond	radicals formed	enthalpy of homolysis (kcal/mol)
C-C	methyl radical ([CH3]) + O=[C]c1ccc(O)o1	85.3
C-O	CC(=O)c1cc[c]o1 + hydroxyl radical ([OH])	118.7
C-H	[CH2]C(=O)c1ccc(O)o1 + hydrogen atom ([H])	96.4
C-H	CC(=O)c1[c]cc(O)o1 + hydrogen atom ([H])	119.6
C-H	CC(=O)c1c[c]c(O)o1 + hydrogen atom ([H])	121.6
O-H	CC(=O)c1ccc([O])o1 + hydrogen atom ([H])	67.4

### CC(C)(C)c1nccc(F)n1

bond	radicals formed	enthalpy of homolysis (kcal/mol)
C-C	methyl radical ([CH3]) + C[C](C)c1nccc(F)n1	74.9
C-C	tert-butyl radical (C[C](C)C) + Fc1ccn[c]n1	99.8
C-F	CC(C)(C)c1n[c]ccn1 + fluorine atom ([F])	125.6
C-H	CC(C)(C)c1n[c]cc(F)n1 + hydrogen atom ([H])	107.1
C-H	CC(C)(C)c1nc[c]c(F)n1 + hydrogen atom ([H])	116.5

### COc1[nH]ncc1CO

bond	radicals formed	enthalpy of homolysis (kcal/mol)
C-O	methyl radical ([CH3]) + [O]c1[nH]ncc1CO	52.2
C-O	methoxy radical (C[O]) + OCc1[c][nH]nc1	107.0
C-C	COc1[c]cn[nH]1 + [CH2]O	106.4
C-O	[CH2]c1cn[nH]c1OC + hydroxyl radical ([OH])	84.7
C-H	[CH2]Oc1[nH]ncc1CO + hydrogen atom ([H])	98.1
N-H	COC1=C(CO)C=N[N]1 + hydrogen atom ([H])	94.7
C-H	COc1[nH]n[c]c1CO + hydrogen atom ([H])	116.3
C-H	COc1[nH]ncc1[CH]O + hydrogen atom ([H])	88.6
O-H	COc1[nH]ncc1C[O] + hydrogen atom ([H])	106.8